Calculated bond dissociation enthalpies (gas phase, 298.15 K, from a machine-learned potential, ±0.6 kcal/mol)

**CSc1cccc(C(=O)OCCl)c1**

| bond | radicals formed | bond dissociation enthalpy (kcal/mol) |
| --- | --- | --- |
| C-S | [CH3] + O=C(OCCl)c1cccc([S])c1 | 68.8 |
| C-S | C[S] + O=C(OCCl)c1c[c]ccc1 | 85.7 |
| C-C | CSc1c[c]ccc1 + O=[C]OCCl | 107.3 |
| C-O | CSc1cccc([C]=O)c1 + [O]CCl | 95.4 |
| C-O | CSc1cccc(C([O])=O)c1 + [CH2]Cl | 84.8 |
| C-Cl | [CH2]OC(=O)c1cccc(SC)c1 + [Cl] | 80.8 |
| C-H | [CH2]Sc1cccc(C(=O)OCCl)c1 + [H] | 94.6 |
| C-H | CSc1[c]ccc(C(=O)OCCl)c1 + [H] | 113.5 |
| C-H | CSc1c[c]cc(C(=O)OCCl)c1 + [H] | 113.1 |
| C-H | CSc1cc[c]c(C(=O)OCCl)c1 + [H] | 114.7 |
| C-H | CSc1cccc(C(=O)O[CH]Cl)c1 + [H] | 96.8 |
| C-H | CSc1[c]c(C(=O)OCCl)ccc1 + [H] | 113.3 |

**CCC[SiH2]c1ccc(C(F)(F)F)cc1**

| bond | radicals formed | bond dissociation enthalpy (kcal/mol) |
| --- | --- | --- |
| C-C | [CH3] + [CH2]C[SiH2]c1ccc(C(F)(F)F)cc1 | 87.2 |
| C-C | [CH2]C + [CH2][SiH2]c1ccc(C(F)(F)F)cc1 | 86.5 |
| C-Si | [CH2]CC + FC(F)(F)c1ccc([SiH2])cc1 | 85.7 |
| C-Si | CCC[SiH2] + FC(F)(F)c1cc[c]cc1 | 100.4 |
| C-C | CCC[SiH2]c1cc[c]cc1 + F[C](F)F | 110.2 |
| C-F | CCC[SiH2]c1ccc([C](F)F)cc1 + [F] | 118.7 |
| C-H | [CH2]CC[SiH2]c1ccc(C(F)(F)F)cc1 + [H] | 101.6 |
| C-H | C[CH]C[SiH2]c1ccc(C(F)(F)F)cc1 + [H] | 96.2 |
| C-H | CC[CH][SiH2]c1ccc(C(F)(F)F)cc1 + [H] | 97.6 |
| Si-H | CCC[SiH]c1ccc(C(F)(F)F)cc1 + [H] | 91.2 |
| C-H | CCC[SiH2]c1[c]cc(C(F)(F)F)cc1 + [H] | 111.6 |
| C-H | CCC[SiH2]c1c[c]c(C(F)(F)F)cc1 + [H] | 113.7 |